**Bond strengths, calculated (gas phase, 298.15 K, machine-learned potential, ±0.5 kcal/mol)**

Cc1cnc(C2CC2)nc1

bond  radicals formed             bond dissociation enthalpy (kcal/mol)
C-C   Cc1cn[c]nc1 + [CH]1CC1      113.6
C-H   Cc1cnc(C2[CH]C2)nc1 + [H]   109.0
C-H   Cc1[c]nc(C2CC2)nc1 + [H]    105.6
C-C   [CH3] + [c]1cnc(C2CC2)nc1   105.5
C-H   Cc1cnc([C]2CC2)nc1 + [H]    103.1
C-H   [CH2]c1cnc(C2CC2)nc1 + [H]  90.0

C1=C(c2ccncc2)C1

bond  radicals formed           bond dissociation enthalpy (kcal/mol)
C-C   [C]1=CC1 + [c]1ccncc1     116.8
C-H   [c]1cnccc1C1=CC1 + [H]    114.0
C-H   [C]1=C(c2ccncc2)C1 + [H]  109.6
C-H   [c]1cc(C2=CC2)ccn1 + [H]  107.4
C-H   [CH]1C=C1c1ccncc1 + [H]   98.7